Distorted molecules, computed positions (Å) and forces (eV/Å, ±0.009). Atoms in the order of the SMILES, hydrogens last

C=C/C=C(\SC)C(=O)F

Energy above the relaxed shape: 4.436 eV

Positions:
C1 -1.699 0.936 -2.529
C2 -0.769 1.004 -1.541
C3 -0.406 -0.428 -0.906
C4 0.593 -0.521 0.123
S5 1.154 1.039 0.938
C6 1.019 0.425 2.669
C7 0.819 -1.761 0.559
O8 1.845 -2.017 1.233
F9 0.201 -2.885 -0.161
H10 -2.176 1.892 -3.039
H11 -1.840 0.076 -3.184
H12 -0.810 1.767 -1.029
H13 -0.521 -1.104 -1.607
H14 -0.140 0.546 2.993
H15 1.230 1.411 3.087
H16 1.382 -0.461 2.781

Forces:
C1 0.208 2.058 -2.262
C2 -2.028 -10.607 -3.627
C3 3.557 7.550 2.358
C4 -5.364 5.582 -3.336
S5 -0.489 -2.931 -0.332
C6 -6.400 7.879 -1.205
C7 6.299 -6.601 1.701
O8 -3.788 -0.172 -1.269
F9 0.698 2.440 1.700
H10 1.014 -1.857 1.571
H11 -0.045 -0.180 0.573
H12 0.687 7.651 5.265
H13 -1.042 -4.008 -2.576
H14 2.197 -1.242 -1.069
H15 1.629 -0.823 1.132
H16 2.866 -4.738 1.376

N#Cc1ccc(CC(=O)OCCCl)cc1

Energy above the relaxed shape: 1.009 eV

Positions:
N1 -1.162 -1.398 -5.174
C2 -0.667 -1.028 -4.195
C3 -0.050 -0.569 -2.984
C4 -0.543 0.566 -2.338
C5 0.060 1.006 -1.170
C6 1.156 0.326 -0.636
C7 1.776 0.778 0.663
C8 0.952 0.233 1.804
O9 1.129 -0.832 2.335
O10 -0.053 1.073 2.112
C11 -0.998 0.574 3.065
C12 -1.976 -0.377 2.421
Cl13 -2.945 0.446 1.170
C14 1.635 -0.811 -1.286
C15 1.041 -1.260 -2.456
H16 -1.392 1.090 -2.749
H17 -0.330 1.875 -0.658
H18 1.796 1.865 0.718
H19 3.087 0.271 0.791
H20 -0.471 0.057 3.866
H21 -1.506 1.452 3.452
H22 -1.460 -1.204 1.943
H23 -2.668 -0.760 3.165
H24 2.477 -1.349 -0.870
H25 1.414 -2.139 -2.960

Forces:
N1 -0.002 -0.001 0.002
C2 0.006 0.006 -0.002
C3 -0.024 0.020 -0.006
C4 0.013 -0.033 -0.002
C5 0.037 0.024 0.061
C6 0.279 -0.133 0.012
C7 3.456 -1.305 0.262
C8 0.352 -0.241 0.079
O9 -0.086 0.004 0.025
O10 0.045 0.069 -0.058
C11 -0.028 -0.035 -0.004
C12 0.009 -0.002 -0.014
Cl13 -0.002 -0.007 0.002
C14 -0.003 -0.049 -0.019
C15 -0.012 0.000 0.007
H16 0.004 0.003 0.003
H17 -0.010 0.018 0.004
H18 0.233 -0.064 0.016
H19 -4.266 1.656 -0.370
H20 0.012 -0.002 0.001
H21 0.004 0.017 -0.007
H22 -0.006 0.009 0.006
H23 0.004 0.006 0.004
H24 -0.018 0.037 -0.005
H25 0.003 0.005 0.001

C=CCCC(=O)N(C)CCO

Energy above the relaxed shape: 0.468 eV

Positions:
C1 4.143 1.949 0.146
C2 3.275 1.141 0.763
C3 2.331 0.270 0.016
C4 0.858 0.632 0.270
C5 -0.091 -0.314 -0.397
O6 0.293 -1.293 -1.002
N7 -1.401 0.005 -0.324
C8 -2.035 0.999 0.505
C9 -2.321 -0.944 -1.016
C10 -2.764 -2.078 -0.211
O11 -1.658 -2.864 0.232
H12 4.281 1.977 -0.876
H13 4.829 2.607 0.722
H14 3.207 1.161 1.806
H15 2.518 0.279 -1.067
H16 2.460 -0.809 0.360
H17 0.726 0.619 1.361
H18 0.700 1.633 -0.012
H19 -1.237 1.623 0.954
H20 -2.707 1.602 -0.036
H21 -2.565 0.573 1.373
H22 -1.867 -1.230 -1.930
H23 -3.202 -0.329 -1.305
H24 -3.283 -1.792 0.707
H25 -3.476 -2.706 -0.797
H26 -0.923 -2.669 -0.298

Forces:
C1 0.624 0.500 2.760
C2 0.206 0.601 -1.976
C3 -0.349 -1.852 0.035
C4 1.418 -0.819 1.144
C5 -0.226 1.098 0.573
O6 0.440 -0.859 -0.504
N7 -1.402 -1.289 -0.702
C8 1.858 -0.219 1.779
C9 -0.668 2.946 -0.112
C10 -0.098 -1.948 0.951
O11 -1.970 -0.549 1.161
H12 0.000 -0.073 -2.054
H13 -0.642 -0.590 -0.358
H14 -0.103 -0.045 1.502
H15 0.114 0.043 0.391
H16 -0.102 1.242 -0.524
H17 -0.277 -0.125 -0.175
H18 -0.389 1.281 -0.559
H19 -0.651 -0.135 -0.390
H20 -0.735 0.710 -0.822
H21 0.060 -0.175 -0.414
H22 0.561 -0.484 -0.689
H23 0.333 -0.358 0.181
H24 -0.084 0.251 -0.174
H25 0.442 0.389 0.225
H26 1.639 0.456 -1.252